## Reaction enthalpies from bond strengths (computed, gas phase, 298.15 K, bond dissociation enthalpies in kJ/mol, machine-learned potential, ±1.9 kJ/mol)

C=CC=CC(=C)O + N (ammonia) -> C=CN + C=CC(=C)O; broken C-C in C=CC=CC(=C)O 489.6, N-H in N (ammonia) 448.6; formed C-N in C=CN 427.3, C-H in C=CC(=C)O 466.0; ΔH 938.2 - 893.3 = 44.9 kJ/mol